## Calculated bond dissociation enthalpies (isolated molecules, 298.15 K, ±3 kJ/mol)

### Cc1cccc(C(=O)NCS(C)(=O)=O)c1

bond,radicals formed,bond dissociation enthalpy (kJ/mol)
C-H,Cc1c[c]cc(C(=O)NCS(C)(=O)=O)c1 + [H] (hydrogen atom),473
C-H,Cc1[c]ccc(C(=O)NCS(C)(=O)=O)c1 + [H] (hydrogen atom),472
C-H,Cc1cc[c]c(C(=O)NCS(C)(=O)=O)c1 + [H] (hydrogen atom),466
C-H,Cc1[c]c(C(=O)NCS(C)(=O)=O)ccc1 + [H] (hydrogen atom),464
N-H,Cc1cccc(C(=O)[N]CS(C)(=O)=O)c1 + [H] (hydrogen atom),456
C-H,[CH2]S(=O)(=O)CNC(=O)c1cccc(C)c1 + [H] (hydrogen atom),436
C-C,[CH3] (methyl radical) + CS(=O)(=O)CNC(=O)c1c[c]ccc1,435
C-C,Cc1c[c]ccc1 + CS(=O)(=O)CN[C]=O,433
C-N,Cc1cccc(C([NH])=O)c1 + [CH2]S(C)(=O)=O,411
C-N,Cc1cccc([C]=O)c1 + CS(=O)(=O)C[NH],410
C-H,Cc1cccc(C(=O)N[CH]S(C)(=O)=O)c1 + [H] (hydrogen atom),388
C-H,[CH2]c1cccc(C(=O)NCS(C)(=O)=O)c1 + [H] (hydrogen atom),377
C-S,Cc1cccc(C(=O)NC[S](=O)=O)c1 + [CH3] (methyl radical),302
C-S,[CH2]NC(=O)c1cccc(C)c1 + C[S](=O)=O,277

### N#CCNC(=O)c1cccc(-c2ccccc2)c1

bond,radicals formed,bond dissociation enthalpy (kJ/mol)
C-C,N#CCNC(=O)c1c[c]ccc1 + [c]1ccccc1 (phenyl radical),496
C-H,N#CCNC(=O)c1cccc(-c2cc[c]cc2)c1 + [H] (hydrogen atom),473
C-H,N#CCNC(=O)c1c[c]cc(-c2ccccc2)c1 + [H] (hydrogen atom),473
C-H,N#CCNC(=O)c1cc[c]c(-c2ccccc2)c1 + [H] (hydrogen atom),472
C-H,N#CCNC(=O)c1cccc(-c2c[c]ccc2)c1 + [H] (hydrogen atom),472
C-H,N#CCNC(=O)c1cccc(-c2[c]cccc2)c1 + [H] (hydrogen atom),470
C-H,N#CCNC(=O)c1[c]ccc(-c2ccccc2)c1 + [H] (hydrogen atom),465
C-H,N#CCNC(=O)c1[c]c(-c2ccccc2)ccc1 + [H] (hydrogen atom),463
C-C,[C]#N + [CH2]NC(=O)c1cccc(-c2ccccc2)c1,459
N-H,N#CC[N]C(=O)c1cccc(-c2ccccc2)c1 + [H] (hydrogen atom),447
C-C,N#CCN[C]=O + [c]1cccc(-c2ccccc2)c1,429
C-N,N#CC[NH] + O=[C]c1cccc(-c2ccccc2)c1,402
C-H,N#C[CH]NC(=O)c1cccc(-c2ccccc2)c1 + [H] (hydrogen atom),352
C-N,[CH2]C#N + [NH]C(=O)c1cccc(-c2ccccc2)c1,350

### N#CCNC(=O)c1cccc(Br)c1

bond,radicals formed,bond dissociation enthalpy (kJ/mol)
C-H,N#CCNC(=O)c1cc[c]c(Br)c1 + [H] (hydrogen atom),478
C-H,N#CCNC(=O)c1c[c]cc(Br)c1 + [H] (hydrogen atom),474
C-H,N#CCNC(=O)c1[c]c(Br)ccc1 + [H] (hydrogen atom),469
C-H,N#CCNC(=O)c1[c]ccc(Br)c1 + [H] (hydrogen atom),467
C-C,[C]#N + [CH2]NC(=O)c1cccc(Br)c1,458
N-H,N#CC[N]C(=O)c1cccc(Br)c1 + [H] (hydrogen atom),448
C-C,N#CCN[C]=O + Brc1c[c]ccc1,426
C-N,N#CC[NH] + O=[C]c1cccc(Br)c1,402
C-H,N#C[CH]NC(=O)c1cccc(Br)c1 + [H] (hydrogen atom),354
C-N,[CH2]C#N + [NH]C(=O)c1cccc(Br)c1,350
C-Br,N#CCNC(=O)c1c[c]ccc1 + [Br] (bromine atom),342